## Isomers (computed, isolated molecules, 298.15 K)

### C12H22BrNOS (±0.3 kcal/mol)

isomer,ΔH relative to the lowest isomer listed (kcal/mol)
CN(C)[C@]12CCS[C@@H](Br)[C@H]1CCCC[C@@H]2O,0.0
CN(C)[C@]12CCS[C@@H](Br)[C@H]1CCCC[C@H]2O,2.0
CN(C)[C@]12CCS[C@H](Br)[C@H]1CCCC[C@H]2O,3.1
CN(C)[C@]12CCS[C@H](Br)[C@@H]1CCCC[C@H]2O,8.3

### C10H10F2O (±0.2 kcal/mol)

isomer,ΔH relative to the lowest isomer listed (kcal/mol)
O[C@H](/C=C/c1ccc(F)cc1)CF,0.0
O[C@H](/C=C\c1ccc(F)cc1)CF,1.8

### C6H7F3NOP (±0.5 kcal/mol)

isomer,ΔH relative to the lowest isomer listed (kcal/mol)
CP(C)c1cnc(C(F)(F)F)o1,0.0
CP(C)c1cc(C(F)(F)F)no1,22.1

### C15H24N5O2P (±0.3 kcal/mol)

isomer,ΔH relative to the lowest isomer listed (kcal/mol)
C=C[C@H]1CN[C@]2(N(C)CO)Nc3ccnnc3O[C@H](P(C)C)[C@H]12,0.0
C=C[C@H]1CN[C@@]2(N(C)CO)Nc3ccnnc3O[C@H](P(C)C)[C@@H]12,0.3
C=C[C@H]1CN[C@@]2(N(C)CO)Nc3ccnnc3O[C@H](P(C)C)[C@H]12,8.3
C=C[C@H]1CN[C@]2(N(C)CO)Nc3ccnnc3O[C@@H](P(C)C)[C@@H]12,13.0

### C10H13NO2 (±0.2 kcal/mol)

isomer,ΔH relative to the lowest isomer listed (kcal/mol)
NCC/C(O)=C/Oc1ccccc1,0.0
NCC/C(O)=C\Oc1ccccc1,0.4

### C13H16N2O5 (±0.3 kcal/mol)

isomer,ΔH relative to the lowest isomer listed (kcal/mol)
COC(=O)c1cc(/C=N/O)ncc1C(=O)OCC(C)C,0.0
COC(=O)c1cc(/C=N\O)ncc1C(=O)OCC(C)C,1.9